**Conformers (computed, gas phase, atoms numbered as in the SMILES, hydrogens last, ±0.004 eV)**

**O=C(/C=C\c1ccc(C(F)(F)F)cc1)C[SiH3]**

{"conformer": "1", "shape": "O1-C2-C3-C4 -134°; C3-C4-C5-C6 39°; C7-C8-C9-F10 157°; O1-C2-C15-Si16 35°", "relative_energy_ev": 0.000}
{"conformer": "2", "shape": "O1-C2-C3-C4 -158°; C3-C4-C5-C6 63°; C7-C8-C9-F10 154°; O1-C2-C15-Si16 -102°", "relative_energy_ev": 0.017}
{"conformer": "3", "shape": "O1-C2-C3-C4 -12°; C3-C4-C5-C6 -33°; C7-C8-C9-F10 9°; O1-C2-C15-Si16 96°", "relative_energy_ev": 0.019}
{"conformer": "4", "shape": "O1-C2-C3-C4 22°; C3-C4-C5-C6 33°; C7-C8-C9-F10 157°; O1-C2-C15-Si16 -96°", "relative_energy_ev": 0.021}

**C=Cc1cccc(NCOC(C)=O)c1**

{"conformer": "1", "shape": "C1-C2-C3-C4 -176°; C6-C7-N8-C9 172°; C7-N8-C9-O10 -63°; N8-C9-O10-C11 -69°; C9-O10-C11-C12 177°", "relative_energy_ev": 0.000}
{"conformer": "2", "shape": "C1-C2-C3-C4 -1°; C6-C7-N8-C9 -11°; C7-N8-C9-O10 -63°; N8-C9-O10-C11 -69°; C9-O10-C11-C12 177°", "relative_energy_ev": 0.008}
{"conformer": "3", "shape": "C1-C2-C3-C4 1°; C6-C7-N8-C9 170°; C7-N8-C9-O10 -62°; N8-C9-O10-C11 -69°; C9-O10-C11-C12 177°", "relative_energy_ev": 0.009}
{"conformer": "4", "shape": "C1-C2-C3-C4 176°; C6-C7-N8-C9 -13°; C7-N8-C9-O10 -64°; N8-C9-O10-C11 -69°; C9-O10-C11-C12 179°", "relative_energy_ev": 0.010}

**O=C1NC(=O)[C@H](c2ccncc2)[C@@H]1Cl**

{"conformer": "1", "shape": "C4-C6-C7-C8 -29°", "relative_energy_ev": 0.000}
{"conformer": "2", "shape": "C4-C6-C7-C8 -52°", "relative_energy_ev": 0.029}